# Computed deprotonation enthalpies (gas phase, 298.15 K, ±2 kJ/mol)

## C#CCS(=O)(=O)NCC1CC1

ion formed,atom,deprotonation enthalpy (kJ/mol)
C#CCS(=O)(=O)[N-]CC1CC1,N,1434.2
C#C[CH-]S(=O)(=O)NCC1CC1,C,1459.4
[C-]#CCS(=O)(=O)NCC1CC1,C,1500.7

## C#CCS(=O)(=O)NCC=O

ion formed,atom,deprotonation enthalpy (kJ/mol)
C#CCS(=O)(=O)[N-]CC=O,N,1401.8
C#CCS(=O)(=O)N[CH-]C=O,C,1418.8
C#C[CH-]S(=O)(=O)NCC=O,C,1444.9
[C-]#CCS(=O)(=O)NCC=O,C,1497.4

## C#CCS(=O)(=O)NCCC

ion formed,atom,deprotonation enthalpy (kJ/mol)
C#CCS(=O)(=O)[N-]CCC,N,1435.4
C#C[CH-]S(=O)(=O)NCCC,C,1464.4
[C-]#CCS(=O)(=O)NCCC,C,1506.1